## Computed geometry (gas phase, Å, at the energy minimum)

### COc1ccnc(C(=O)O)c1, C7H7NO3

Rotational constants (GHz): 2.008, 0.792, 0.570

18
C7H7NO3
C 0.7561 0.1864 2.8428
O -0.3724 0.7309 2.1698
C -0.4705 0.4865 0.8530
C -1.5832 1.0214 0.1976
C -1.7310 0.8008 -1.1575
N -0.8589 0.0951 -1.8886
C 0.1926 -0.4065 -1.2446
C 1.1565 -1.1941 -2.0905
O 2.1480 -1.7089 -1.6487
O 0.8049 -1.2641 -3.3740
C 0.4466 -0.2508 0.1114
H 1.6829 0.5869 2.4328
H 0.7619 -0.9009 2.7722
H 0.6532 0.4857 3.8792
H -2.3078 1.5954 0.7549
H -2.5830 1.2042 -1.6868
H -0.0292 -0.7655 -3.4480
H 1.3335 -0.7025 0.5250

### CN(C)[C@@H]1CC[C@H](S(C)(=O)=O)C1=O, C8H15NO3S

Rotational constants (GHz): 1.354, 0.513, 0.474

28
C8H15NO3S
C -0.5279 -1.6294 -2.7483
N 0.2300 -0.5601 -2.1162
C 1.4676 -1.0719 -1.5422
C -0.5586 0.2338 -1.2023
C -0.0244 1.6395 -0.9250
C -0.7495 2.0763 0.3529
C -0.8345 0.8040 1.2088
S 0.5799 0.7286 2.3070
C 0.3036 -0.7261 3.2609
O 1.7480 0.5294 1.4949
O 0.5096 1.8641 3.1790
C -0.7945 -0.3464 0.1967
O -0.9229 -1.5141 0.4749
H -0.8317 -2.4135 -2.0454
H 0.0883 -2.0814 -3.5246
H -1.4184 -1.2155 -3.2203
H 2.0996 -1.4365 -2.3503
H 1.2971 -1.8939 -0.8367
H 1.9999 -0.2821 -1.0182
H -1.5620 0.3368 -1.6340
H -0.2112 2.3072 -1.7617
H 1.0485 1.5999 -0.7477
H -1.7640 2.4029 0.1227
H -0.2518 2.8896 0.8765
H -1.7150 0.7431 1.8472
H -0.5894 -0.5856 3.8631
H 1.1809 -0.8231 3.8964
H 0.2028 -1.5756 2.5920

### C=C(C)c1ccnc(C(N)=O)n1, C8H9N3O

Rotational constants (GHz): 1.910, 0.626, 0.473

21
C8H9N3O
C 1.8481 0.0824 2.0788
C 0.7044 0.7069 1.7744
C 0.1019 1.7571 2.6604
C -0.0046 0.3662 0.5227
C -1.1940 0.9940 0.1508
C -1.7776 0.6037 -1.0441
N -1.2460 -0.3335 -1.8260
C -0.1048 -0.8755 -1.3806
C 0.5248 -1.9494 -2.2525
N -0.1898 -2.2160 -3.3689
O 1.5631 -2.4979 -1.9536
N 0.5348 -0.5779 -0.2631
H 2.3779 0.3230 2.9894
H 2.2561 -0.6685 1.4191
H 0.7178 1.9023 3.5440
H -0.9002 1.4748 2.9869
H 0.0194 2.7140 2.1426
H -1.6521 1.7558 0.7613
H -2.6999 1.0544 -1.3870
H -1.0361 -1.7085 -3.5490
H 0.1569 -2.9074 -4.0056

### OC[C@@H](C#CS)[C@H]1CC[C@@H]2CC[C@@]2(S)C1, C12H18OS2

Rotational constants (GHz): 0.681, 0.270, 0.226

33
C12H18OS2
O -3.0247 2.7822 -1.5937
C -2.0905 2.2723 -0.6647
C -1.8091 0.7844 -0.8930
C -1.2262 0.6009 -2.2255
C -0.7652 0.4961 -3.3411
S -0.0256 0.4147 -4.8586
C -0.9549 0.1565 0.2239
C -0.9616 -1.3800 0.0642
C -0.0597 -2.1574 1.0416
C 1.2866 -1.4885 0.9291
C 2.6269 -1.6307 1.6787
C 2.8061 -0.1045 1.4147
C 1.2629 -0.0041 1.3085
S 0.5740 0.2007 2.9996
C 0.4542 0.7831 0.2987
H -2.6681 2.6283 -2.4730
H -2.5338 2.4041 0.3212
H -1.1575 2.8400 -0.7023
H -2.7816 0.2819 -0.8955
H -0.8574 -0.4918 -5.3875
H -1.4592 0.3925 1.1645
H -0.6379 -1.6196 -0.9535
H -1.9958 -1.7199 0.1519
H -0.4440 -2.1003 2.0628
H -0.0347 -3.2109 0.7598
H 1.5523 -1.4890 -0.1356
H 2.5010 -1.8325 2.7390
H 3.3657 -2.3050 1.2529
H 3.2651 0.0685 0.4401
H 3.3031 0.4980 2.1711
H 1.1626 1.3821 3.2200
H 0.9437 0.7074 -0.6777
H 0.3832 1.8407 0.5591

### CN(CF)C(=O)CS(C)(=O)=O, C5H10FNO3S

Rotational constants (GHz): 1.571, 0.664, 0.554

21
C5H10FNO3S
C 0.2116 -2.5445 1.0479
N -0.3573 -1.2643 0.6506
C -1.3667 -0.7110 1.4803
F -2.6280 -1.1454 1.0827
C 0.0410 -0.6972 -0.5238
O 0.9416 -1.1521 -1.2072
C -0.6767 0.5571 -0.9867
S 0.1680 2.0438 -0.4707
C 1.7118 1.9703 -1.3150
O -0.5839 3.1509 -0.9783
O 0.4130 1.9291 0.9399
H 0.8849 -2.8784 0.2675
H -0.5856 -3.2731 1.1828
H 0.7650 -2.4358 1.9793
H -1.2149 -1.0591 2.4985
H -1.3590 0.3719 1.4541
H -0.6893 0.5533 -2.0734
H -1.6940 0.6708 -0.6183
H 1.5294 2.0429 -2.3830
H 2.2133 1.0403 -1.0650
H 2.2758 2.8306 -0.9620

### COc1nnsc1/N=N/[C@@H]1NCC[C@@H]2CCC[C@@H]21, C11H17N5OS

Rotational constants (GHz): 0.750, 0.195, 0.184

35
C11H17N5OS
C 2.3607 0.2123 -4.9155
O 1.4842 0.0906 -3.7903
C 0.9557 -1.1159 -3.6025
N 1.2566 -2.1648 -4.4112
N 0.6479 -3.2604 -4.0743
S -0.3303 -3.0661 -2.7376
C 0.0696 -1.4180 -2.5861
N -0.3883 -0.5213 -1.6252
N -1.1620 -1.0494 -0.7960
C -1.5904 -0.1320 0.2560
N -1.4610 1.2579 -0.0985
C -1.7935 2.1318 1.0193
C -0.9672 1.8521 2.2692
C -1.1154 0.3965 2.7059
C -0.0383 -0.0208 3.7054
C 1.2128 -0.2679 2.8406
C 0.6869 -0.5917 1.4222
C -0.8455 -0.5599 1.5346
H 1.8386 -0.0407 -5.8349
H 2.6667 1.2518 -4.9243
H 3.2228 -0.4403 -4.8012
H -2.6537 -0.3402 0.4095
H -0.5340 1.4450 -0.4589
H -1.6707 3.1631 0.6910
H -2.8552 1.9922 1.2449
H -1.2714 2.5123 3.0843
H 0.0825 2.0733 2.0546
H -2.1230 0.2485 3.1034
H -0.3419 -0.9467 4.1968
H 0.1268 0.7265 4.4820
H 1.8450 0.6189 2.8192
H 1.8197 -1.0766 3.2429
H 1.0334 0.1533 0.7039
H 1.0344 -1.5578 1.0606
H -1.2022 -1.5554 1.8102